Calculated positions (Å) and forces (eV/Å, ±0.009), distorted molecules. Atoms in the order of the SMILES, hydrogens last

O[C@H](CC1CC1)[C@H](O)C(F)(F)F

Energy above the relaxed shape: 0.334 eV

atom  x (Å)   y (Å)   z (Å)   Fx (eV/Å)  Fy (eV/Å)  Fz (eV/Å)
O1    0.847   -1.904  1.303   -0.655     -0.730     0.255
C2    0.126   -1.176  0.335   -0.649     1.601      -0.645
C3    1.186   -0.354  -0.472  -2.558     -2.013     -0.917
C4    0.571   0.486   -1.563  1.174      0.096      -0.216
C5    0.237   1.918   -1.334  0.548      0.113      0.049
C6    1.477   1.569   -2.179  -1.973     -0.155     0.234
C7    -0.862  -0.154  1.074   0.731      -1.680     -1.107
O8    -0.183  0.466   2.092   0.810      0.223      1.095
C9    -2.098  -0.883  1.588   0.732      0.432      -0.305
F10   -1.749  -1.865  2.441   -0.268     -0.319     -0.231
F11   -2.796  -1.393  0.565   0.109      -0.373     0.184
F12   -2.897  -0.073  2.241   -0.573     0.424      0.466
H13   0.221   -2.545  1.689   0.602      0.388      -0.131
H14   -0.467  -1.825  -0.362  0.548      0.388      0.613
H15   1.845   -1.104  -0.871  0.409      -0.215     -0.391
H16   1.725   0.216   0.186   1.292      1.539      1.674
H17   -0.046  -0.062  -2.260  -0.054     0.045      -0.102
H18   -0.638  2.323   -1.821  0.102      0.053      -0.051
H19   0.447   2.321   -0.347  -0.135     -0.069     -0.136
H20   1.363   1.749   -3.244  0.330      -0.064     0.242
H21   2.418   1.770   -1.706  0.288      -0.098     -0.076
H22   -1.206  0.585   0.350   -0.025     0.018      0.077
H23   0.484   -0.152  2.471   -0.784     0.395      -0.582

Bond to hydrogen, length, relaxed length, force on H away from its neighbour:
O1–H13 0.976 0.960 -0.693
C2–H14 1.122 1.094 -0.895
C3–H15 1.075 1.091 0.546
C3–H16 1.024 1.092 2.613
C4–H17 1.080 1.082 0.074
C5–H18 1.080 1.079 -0.040
C5–H19 1.087 1.080 -0.175
C6–H20 1.086 1.079 -0.283
C6–H21 1.072 1.079 0.201
C7–H22 1.090 1.089 -0.031
O8–H23 0.985 0.966 -1.003

COC(=O)C(=O)/C=C/[C@@H](O)CC#N

Energy above the relaxed shape: 4.209 eV

atom  x (Å)   y (Å)   z (Å)   Fx (eV/Å)  Fy (eV/Å)  Fz (eV/Å)
C1    -0.595  4.813   -0.694  -3.551     2.808      0.925
O2    -1.258  3.455   -0.591  -0.374     6.338      -0.706
C3    -0.321  2.655   -0.635  4.067      -6.590     2.976
O4    0.927   2.693   -0.557  -2.954     1.265      -1.021
C5    -0.987  1.243   -0.324  10.317     -0.434     -1.732
O6    -2.068  0.989   -0.490  -7.787     -1.139     -0.257
C7    0.164   0.067   -0.295  -7.299     -1.712     0.784
C8    -0.487  -1.173  -0.232  8.628      0.819      0.754
C9    0.424   -2.534  -0.022  1.801      8.338      -5.516
O10   1.806   -2.037  0.076   0.902      -3.202     -1.514
C11   0.165   -3.105  1.145   -5.091     -5.804     7.113
C12   0.923   -4.357  1.353   2.168      -3.296     -0.394
N13   1.563   -5.368  1.301   -2.163     3.459      0.356
H14   -0.154  4.929   -1.666  0.695      -0.349     -0.024
H15   0.024   5.079   0.203   -0.341     -0.889     -1.145
H16   -1.479  5.615   -0.703  1.652      -2.012     0.157
H17   1.153   0.299   -0.262  2.497      0.173      0.123
H18   -1.435  -1.439  -0.239  -4.598     -0.140     -0.132
H19   0.196   -3.054  -0.905  0.317      -1.299     -1.062
H20   2.380   -2.888  -0.095  -1.409     2.574      0.548
H21   0.134   -2.532  2.048   0.937      0.921      0.292
H22   -0.958  -3.439  1.217   1.584      0.173      -0.523

Bond to hydrogen, length, relaxed length, force on H away from its neighbour:
C1–H14 1.074 1.086 0.269
C1–H15 1.122 1.087 -1.314
C1–H16 1.194 1.083 -2.577
C7–H17 1.016 1.079 2.473
C8–H18 0.985 1.085 4.466
C9–H19 1.050 1.096 1.468
O10–H20 1.041 0.961 -2.972
C11–H21 1.070 1.089 0.713
C11–H22 1.174 1.090 -1.597

C=C(C)C[C@@](O)(Cl)C#N

Energy above the relaxed shape: 1.113 eV

atom  x (Å)   y (Å)   z (Å)   Fx (eV/Å)  Fy (eV/Å)  Fz (eV/Å)
C1    -0.068  1.860   0.456   -2.490     5.035      1.346
C2    -0.257  0.874   -0.321  0.740      -4.234     -4.233
C3    -1.307  0.759   -1.445  -2.908     0.115      5.022
C4    0.781   -0.252  -0.285  -2.484     -1.561     -3.210
C5    0.428   -1.319  0.776   1.275      0.485      -0.066
O6    0.301   -0.699  2.057   0.106      -1.716     -1.619
Cl7   -1.008  -2.247  0.209   -0.252     0.117      0.475
C8    1.530   -2.312  0.769   -1.854     1.759      0.820
N9    2.438   -2.997  0.815   1.630      -1.350     -0.099
H10   -0.861  2.679   0.409   1.349      -0.855     0.264
H11   0.781   2.039   1.050   0.751      -0.162     0.867
H12   -2.052  1.594   -1.260  0.826      -0.821     -0.641
H13   -1.040  0.685   -2.425  1.536      0.261      -2.457
H14   -1.891  -0.183  -1.256  0.446      0.803      -0.131
H15   0.863   -0.735  -1.368  -0.500     0.570      2.282
H16   1.735   0.114   -0.177  2.182      0.883      1.073
H17   -0.283  0.026   1.843   -0.355     0.671      0.308

Bond to hydrogen, length, relaxed length, force on H away from its neighbour:
C1–H10 1.141 1.081 -1.562
C1–H11 1.052 1.082 1.069
C3–H12 1.134 1.087 -1.252
C3–H13 1.018 1.092 2.748
C3–H14 1.124 1.089 -0.926
C4–H15 1.189 1.088 -2.345
C4–H16 1.027 1.091 2.453
O6–H17 0.955 0.967 0.657

O=C(O)/C(COc1ccccc1)=N/O

Energy above the relaxed shape: 9.488 eV

atom  x (Å)   y (Å)   z (Å)   Fx (eV/Å)  Fy (eV/Å)  Fz (eV/Å)
O1    1.322   2.620   1.929   -5.561     0.173      -6.977
C2    0.506   2.697   0.780   2.357      5.672      6.468
O3    -0.368  3.822   0.526   1.945      -1.666     3.255
C4    0.679   2.011   -0.393  5.602      -7.066     2.057
C5    1.733   0.696   -0.344  4.342      4.256      1.733
O6    1.258   -0.388  -0.897  -2.706     -4.229     -1.216
C7    0.360   -1.148  -0.162  -3.749     -1.410     -1.364
C8    -0.465  -2.265  -1.045  5.093      7.935      7.115
C9    -1.180  -2.886  -0.200  -4.961     -8.087     -8.349
C10   -1.649  -2.510  0.917   -8.744     -7.832     3.522
C11   -1.130  -1.597  1.555   -2.146     6.775      11.989
C12   -0.197  -0.812  1.138   8.065      6.134      -5.649
N13   0.022   2.154   -1.411  -3.454     4.192      0.324
O14   0.182   1.454   -2.421  1.507      -4.305     -4.491
H15   -0.686  3.840   -0.371  0.019      -0.693     -0.749
H16   2.689   0.900   -1.041  -1.938     0.381      1.704
H17   2.173   0.403   0.701   -0.948     1.418      -1.565
H18   0.052   -2.365  -1.825  2.853      -1.749     -6.712
H19   -1.869  -3.694  -0.878  1.688      1.371      2.299
H20   -2.575  -3.157  1.352   2.382      1.750      -0.854
H21   -1.612  -1.192  2.699   1.185      -1.510     -3.375
H22   0.256   0.291   1.406   -1.643     -3.217     0.750
H23   0.777   0.618   -2.277  -1.190     1.706      0.083

Bond to hydrogen, length, relaxed length, force on H away from its neighbour:
O3–H15 0.952 0.970 0.686
C5–H16 1.201 1.089 -2.468
C5–H17 1.171 1.087 -2.107
C8–H18 0.941 1.080 7.316
C9–H19 1.260 1.081 -3.040
C10–H20 1.210 1.079 -3.064
C11–H21 1.306 1.080 -3.863
C12–H22 1.222 1.081 -3.348
O14–H23 1.036 0.974 -2.048